**Tautomeric equilibria, calculated (isolated molecules, 298.15 K, ±0.3 kcal/mol)**

tautomer A	tautomer B	ΔH (A to B) (kcal/mol)	ΔG (A to B) (kcal/mol)
NC(=O)CNCC=O	NC(O)=CNCC=O	20.8	20.8
NC(=O)CNCC=O	NC(=O)CNC=CO	6.2	6.4
NC(=O)CNCC=O	N=C(O)CNCC=O	11.9	12.3
NC(=O)CNCC=O	N=C(O)CNC=CO	17.8	18.3
NC(=O)CNCCl	N=C(O)CNCCl	11.5	11.9
NC(=O)CNCCl	NC(O)=CNCCl	21.9	22.0
NC(=O)CNCO	NC(O)=CNCO	23.0	23.2
NC(=O)CNCO	N=C(O)CNCO	13.1	12.9
NCNCC(N)=O	NCNC=C(N)O	20.6	20.9
NCNCC(N)=O	N=C(O)CNCN	12.3	12.9
NCNCC=O	NCNC=CO	4.2	4.3
O=C(O)CNCBr	OC(O)=CNCBr	26.9	26.5
O=C(O)CNCCc1ccccc1	OC(O)=CNCCc1ccccc1	21.0	20.9
O=C(O)CNCS	OC(O)=CNCS	22.4	21.9
O=CCNCC(F)(F)F	OC=CNCC(F)(F)F	5.5	5.8
O=CCNCC1CC1	OC=CNCC1CC1	8.8	8.4
O=CCNCCc1ccccc1	OC=CNCCc1ccccc1	4.6	5.2
O=CCNCCl	OC=CNCCl	6.7	6.1